## Isomers of C5H8BrClO (computed, isolated molecules, 298.15 K, machine-learned potential, ±0.008 eV)

isomer: relative enthalpy (eV)
Cl[C@@H](CCBr)[C@H]1CO1: 0.000
Cl[C@@H](CCBr)[C@@H]1CO1: 0.037